Calculated deprotonation enthalpies of CC(=O)c1nnco1 (isolated molecules, 298.15 K, ±1.9 kJ/mol):

ion formed: atom, deprotonation enthalpy (kJ/mol)
[CH2-]C(=O)c1nnco1: C, 1473